Molecules in contact, calculated (isolated molecules, best geometry found, against the relaxed molecules far apart, ±0.1 kcal/mol)

pair: binding energy (kcal/mol); closest contact
- butane (CCCC) with fluorine (FF): 0.9; H···F 2.70 Å
- N#CC=S with fluoroform (FC(F)F): 3.6; N···H 2.64 Å
- C=C(C)CC=N with methanethiol (CS): 4.4; N···H 2.35 Å
- c1cnc[nH]1 with cyclopentadiene (C1=CCC=C1): 5.6; H···C 2.47 Å
- CN(C)[C@@H](O)Cl with acetic acid (CC(=O)O): 5.6; H···O 1.82 Å
- fluoromethane (CF) with uracil (O=c1cc[nH]c(=O)[nH]1): 7.3; F···H 1.89 Å
- C[C@@H](O)[C@@H](N)O with methanol (CO): 7.5; H···O 1.95 Å
- O/C=C/Cl with c1cnc[nH]1: 11.9; H···N 1.81 Å